# Calculated conformers (isolated molecules, atoms numbered as in the SMILES, hydrogens last, from a machine-learned potential, ±0.1 kcal/mol)

## C#C[C@H]1[C@@H](C#N)[C@H](CN)NC[C@H]1[N+](=O)[O-]

conformer: shape, ΔE (kcal/mol)
1: C4-C7-C8-N9 -179°; C7-C8-N9-H22 162°; C11-C12-N13-O14 -180°; C2 on C3 axial; C5 on C4 equatorial; C8 on C7 equatorial; N13 on C12 equatorial, 0.00
2: C4-C7-C8-N9 -65°; C7-C8-N9-H22 -112°; C11-C12-N13-O14 -180°; C2 on C3 axial; C5 on C4 equatorial; C8 on C7 equatorial; N13 on C12 equatorial, 1.01
3: C4-C7-C8-N9 -179°; C7-C8-N9-H22 -55°; C11-C12-N13-O14 -1°; C2 on C3 axial; C5 on C4 equatorial; C8 on C7 equatorial; N13 on C12 equatorial, 2.64
4: C4-C7-C8-N9 172°; C7-C8-N9-H22 178°; C11-C12-N13-O14 -177°; C2 on C3 axial; C5 on C4 equatorial; C8 on C7 equatorial; N13 on C12 equatorial, 2.98
5: C4-C7-C8-N9 -64°; C7-C8-N9-H22 -63°; C11-C12-N13-O14 -176°; C2 on C3 axial; C5 on C4 equatorial; C8 on C7 equatorial; N13 on C12 equatorial, 4.12

## C#C[C@H]1[C@H](S(N)(=O)=O)[C@H](NC)C[C@H]1C#N

1: C3-C4-S5-N6 -68°; C4-S5-N6-H19 -80°; C4-C9-N10-C11 173°; hydrogen bond N6-H···N10 2.29 Å; hydrogen bond N10-H···O7 2.24 Å, 0.00
2: C3-C4-S5-N6 176°; C4-S5-N6-H19 77°; C4-C9-N10-C11 166°; hydrogen bond N6-H···N10 2.25 Å; hydrogen bond N10-H···O7 2.28 Å, 0.50
3: C3-C4-S5-N6 176°; C4-S5-N6-H19 -149°; C4-C9-N10-C11 83°, 0.80
4: C3-C4-S5-N6 -70°; C4-S5-N6-H19 82°; C4-C9-N10-C11 175°; hydrogen bond N6-H···N10 2.16 Å; hydrogen bond N10-H···O8 2.23 Å, 1.15
5: C3-C4-S5-N6 75°; C4-S5-N6-H19 -99°; C4-C9-N10-C11 169°; hydrogen bond N10-H···O7 2.27 Å, 1.36

## C#C[C@H]1[C@H](S(N)(=O)=O)[C@@H](NC)C[C@H]1C#N

1: C3-C4-S5-N6 67°; C4-S5-N6-H19 -126°; C4-C9-N10-C11 -178°, 0.00
2: C3-C4-S5-N6 67°; C4-S5-N6-H19 -126°; C4-C9-N10-C11 55°, 0.89
3: C3-C4-S5-N6 177°; C4-S5-N6-H19 -113°; C4-C9-N10-C11 -67°, 0.92
4: C3-C4-S5-N6 -60°; C4-S5-N6-H19 -114°; C4-C9-N10-C11 -66°, 1.71
5: C3-C4-S5-N6 179°; C4-S5-N6-H19 119°; C4-C9-N10-C11 -81°, 2.00

## C#C[C@H]1[C@H](OC)CC[C@H]1C#N

1: C3-C4-O5-C6 80°, 0.00
2: C3-C4-O5-C6 166°, 0.16
3: C3-C4-O5-C6 70°, 0.79
4: C3-C4-O5-C6 164°, 1.19
5: C3-C4-O5-C6 -55°, 4.32

## C#C[C@H]1[C@@H](C#N)CC[C@H]1OC

1: C8-C9-O10-C11 -156°, 0.00
2: C8-C9-O10-C11 -69°, 0.24
3: C8-C9-O10-C11 -80°, 0.34
4: C8-C9-O10-C11 51°, 2.36
5: C8-C9-O10-C11 63°, 3.20

## C#C[C@H]1[C@H](C(C)(C)C)[C@H]1S(=O)(=O)C[P@@](CB(O)O)c1nc[nH]n1

1: C3-C4-C5-C6 -32°; C4-C9-S10-O11 -105°; C9-S10-C13-P14 163°; S10-C13-P14-C15 68°; C13-P14-C15-B16 50°; hydrogen bond O18-H···O12 1.87 Å, 0.00
2: C3-C4-C5-C6 -36°; C4-C9-S10-O11 -109°; C9-S10-C13-P14 62°; S10-C13-P14-C15 88°; C13-P14-C15-B16 -175°; hydrogen bond O17-H···N20 1.89 Å, 1.13
3: C3-C4-C5-C6 -34°; C4-C9-S10-O11 -108°; C9-S10-C13-P14 65°; S10-C13-P14-C15 89°; C13-P14-C15-B16 -178°; hydrogen bond O17-H···N23 1.95 Å, 1.86
4: C3-C4-C5-C6 89°; C4-C9-S10-O11 -111°; C9-S10-C13-P14 -175°; S10-C13-P14-C15 -39°; C13-P14-C15-B16 -177°; hydrogen bond O17-H···N20 1.89 Å, 2.58
5: C3-C4-C5-C6 -33°; C4-C9-S10-O11 22°; C9-S10-C13-P14 157°; S10-C13-P14-C15 61°; C13-P14-C15-B16 -103°; hydrogen bond O17-H···O12 1.91 Å, 4.14